## Computed enthalpies of isomers (gas phase, 298.15 K, from a machine-learned potential, ±0.011 eV)

### C4H4ClNO

| isomer | ΔH relative to the lowest isomer listed (eV) |
| --- | --- |
| C=C[C@@H](Cl)N=C=O | 0.000 |
| NC(=O)CC#CCl | 0.762 |
| C=C[C@@H](Cl)OC#N | 1.132 |
| C#CC/C(Cl)=N/O | 2.691 |
| C#C/C(CCl)=N\O | 2.724 |

### C12H24NO3P

| isomer | ΔH relative to the lowest isomer listed (eV) |
| --- | --- |
| CC[C@@H](C[P@@](C)[C@H]1CC[C@@H](CCO)N1)C(=O)O | 0.000 |
| CC[C@@H](C[P@@](C)[C@@H]1CC[C@@H](CCO)N1)C(=O)O | 0.036 |
| CC[C@@H](C[P@](C)[C@@H]1CC[C@@H](CCO)N1)C(=O)O | 0.078 |
| CC[C@@H](C[P@](C)[C@@H]1CC[C@H](CCO)N1)C(=O)O | 0.143 |

### C5H9FO2

| isomer | ΔH relative to the lowest isomer listed (eV) |
| --- | --- |
| OCC[C@@H](F)[C@@H]1CO1 | 0.000 |
| OCC[C@@H](F)[C@H]1CO1 | 0.007 |

### C8H16O3Si

| isomer | ΔH relative to the lowest isomer listed (eV) |
| --- | --- |
| C[Si](C)(C)C/C(O)=C/CC(=O)O | 0.000 |
| C[Si](C)(C)C/C(O)=C\CC(=O)O | 0.121 |